## Proton affinities (computed, isolated molecules, 298.15 K, from a machine-learned potential, ±0.5 kcal/mol)

### CCc1ccc(CO)nn1

ion formed: atom; proton affinity (kcal/mol)
CCc1ccc(CO)[nH+]n1: N; 229.0
CCc1ccc(CO)n[nH+]1: N; 226.8

### CC(=O)C(C)=S

CC(=[OH+])C(C)=S: O; 194.7
CC(=O)C(C)=[SH+]: S; 194.4